**Enthalpies of homolysis, computed (isolated molecules, 298.15 K, ±0.02 eV)**

O=C(O)c1ccc2cc(Br)oc2c1

bond,radicals formed,enthalpy of homolysis (eV)
C-Br,O=C(O)c1ccc2c[c]oc2c1 + [Br],3.726
C-C,O=[C]O + Brc1cc2cc[c]cc2o1,4.666
C-O,O=[C]c1ccc2cc(Br)oc2c1 + [OH],4.751
O-H,[O]C(=O)c1ccc2cc(Br)oc2c1 + [H],4.755
C-H,O=C(O)c1c[c]c2cc(Br)oc2c1 + [H],4.948
C-H,O=C(O)c1[c]cc2cc(Br)oc2c1 + [H],4.965
C-H,O=C(O)c1[c]c2oc(Br)cc2cc1 + [H],5.053
C-H,O=C(O)c1ccc2[c]c(Br)oc2c1 + [H],5.269

O=C(O)c1ccc2cc(C(F)(F)F)oc2c1

bond,radicals formed,enthalpy of homolysis (eV)
C-C,O=[C]O + FC(F)(F)c1cc2cc[c]cc2o1,4.642
C-O,O=[C]c1ccc2cc(C(F)(F)F)oc2c1 + [OH],4.760
O-H,[O]C(=O)c1ccc2cc(C(F)(F)F)oc2c1 + [H],4.770
C-C,O=C(O)c1ccc2c[c]oc2c1 + F[C](F)F,4.948
C-H,O=C(O)c1c[c]c2cc(C(F)(F)F)oc2c1 + [H],4.953
C-H,O=C(O)c1[c]cc2cc(C(F)(F)F)oc2c1 + [H],4.974
C-F,O=C(O)c1ccc2cc([C](F)F)oc2c1 + [F],5.042
C-H,O=C(O)c1[c]c2oc(C(F)(F)F)cc2cc1 + [H],5.060
C-H,O=C(O)c1ccc2[c]c(C(F)(F)F)oc2c1 + [H],5.270

O=C(O)c1ccc2cc(CO)oc2c1

bond,radicals formed,enthalpy of homolysis (eV)
C-O,[CH2]c1cc2ccc(C(=O)O)cc2o1 + [OH],3.335
C-H,O=C(O)c1ccc2cc([CH]O)oc2c1 + [H],3.438
O-H,[O]Cc1cc2ccc(C(=O)O)cc2o1 + [H],4.599
C-C,O=[C]O + OCc1cc2cc[c]cc2o1,4.667
C-C,O=C(O)c1ccc2c[c]oc2c1 + [CH2]O,4.683
O-H,[O]C(=O)c1ccc2cc(CO)oc2c1 + [H],4.746
C-O,O=[C]c1ccc2cc(CO)oc2c1 + [OH],4.746
C-H,O=C(O)c1c[c]c2cc(CO)oc2c1 + [H],4.939
C-H,O=C(O)c1[c]cc2cc(CO)oc2c1 + [H],4.961
C-H,O=C(O)c1[c]c2oc(CO)cc2cc1 + [H],5.037
C-H,O=C(O)c1ccc2[c]c(CO)oc2c1 + [H],5.226

O=C(O)c1ccc2cc(O)oc2c1

bond,radicals formed,enthalpy of homolysis (eV)
O-H,[O]c1cc2ccc(C(=O)O)cc2o1 + [H],3.035
C-C,O=[C]O + Oc1cc2cc[c]cc2o1,4.703
O-H,[O]C(=O)c1ccc2cc(O)oc2c1 + [H],4.738
C-O,O=[C]c1ccc2cc(O)oc2c1 + [OH],4.742
C-H,O=C(O)c1c[c]c2cc(O)oc2c1 + [H],4.942
C-H,O=C(O)c1[c]cc2cc(O)oc2c1 + [H],4.952
C-H,O=C(O)c1[c]c2oc(O)cc2cc1 + [H],5.040
C-O,O=C(O)c1ccc2c[c]oc2c1 + [OH],5.212
C-H,O=C(O)c1ccc2[c]c(O)oc2c1 + [H],5.296